Deprotonation enthalpies (computed, gas phase, 298.15 K, from a machine-learned potential, ±0.5 kcal/mol):

COc1nc(C(N)=O)cs1

ion formed             atom  deprotonation enthalpy (kcal/mol)
COc1nc(C([NH-])=O)cs1  N     359.5

O=C(O)c1cccc(C=CCBr)c1

ion formed                 atom  deprotonation enthalpy (kcal/mol)
O=C([O-])c1cccc(C=CCBr)c1  O     336.0

COC(O)(CS)CC(=O)O

ion formed             atom  deprotonation enthalpy (kcal/mol)
COC(O)(CS)CC(=O)[O-]   O     329.5
COC(O)(C[S-])CC(=O)O   S     333.5
COC(O)([CH-]C(=O)O)CS  C     352.5